Computed positions (Å), relaxed positions (Å), forces (eV/Å, ±0.009) and work on the way back, half of force times distance (eV), distorted molecules. Atoms in the order of the SMILES, hydrogens last

C=C([SiH3])/C=C/CC(=O)O

atom x y z x0 y0 z0 Fx Fy Fz work
C1 -1.39 1.52 2.35 -1.39 1.52 2.35 1.12 -0.99 -5.12 0.00
C2 -0.98 1.08 0.85 -1.05 1.16 1.10 -3.03 3.47 9.95 1.49
Si3 -1.53 2.26 -0.33 -1.53 2.26 -0.33 -0.35 1.03 -2.13 0.00
C4 -0.33 -0.09 0.88 -0.33 -0.09 0.88 1.65 -2.65 -1.52 0.00
C5 0.06 -0.55 -0.32 0.06 -0.55 -0.32 0.74 -1.21 -0.61 0.00
C6 0.78 -1.84 -0.52 0.78 -1.84 -0.52 0.02 0.02 -0.11 0.00
C7 2.00 -1.70 -1.39 2.00 -1.70 -1.39 0.00 -0.02 0.00 0.00
O8 2.28 -0.76 -2.07 2.28 -0.76 -2.07 -0.01 -0.01 0.01 0.00
O9 2.76 -2.82 -1.34 2.76 -2.82 -1.34 0.01 -0.01 0.00 0.00
H10 -1.14 0.89 3.20 -1.14 0.89 3.20 0.11 -0.14 -0.28 0.00
H11 -1.93 2.43 2.55 -1.93 2.43 2.55 0.01 0.02 -0.20 0.00
H12 -0.33 2.77 -1.04 -0.33 2.77 -1.04 -0.06 0.16 -0.13 0.00
H13 -2.29 3.40 0.21 -2.29 3.40 0.21 0.08 -0.17 0.22 0.00
H14 -2.36 1.53 -1.31 -2.36 1.53 -1.31 -0.10 0.16 -0.16 0.00
H15 -0.10 -0.68 1.76 -0.10 -0.68 1.76 -0.21 0.37 0.05 0.00
H16 -0.14 0.02 -1.22 -0.14 0.02 -1.22 0.00 -0.01 0.04 0.00
H17 1.07 -2.29 0.43 1.07 -2.29 0.43 0.00 -0.01 0.01 0.00
H18 0.13 -2.57 -1.02 0.13 -2.57 -1.02 0.01 -0.02 0.00 0.00
H19 3.50 -2.67 -1.94 3.50 -2.67 -1.94 0.01 0.00 0.00 0.00

Sum of the work: 1.49 eV. Energy above the relaxed shape: 1.77 eV

CNC(=O)CP(C)(C)=O

atom x y z x0 y0 z0 Fx Fy Fz work
C1 -1.79 1.54 -2.25 -1.82 1.54 -2.26 -1.65 -1.51 -0.53 0.03
N2 -0.91 0.58 -1.64 -0.92 0.60 -1.61 0.27 0.07 0.39 0.01
C3 -1.36 -0.26 -0.67 -1.39 -0.27 -0.69 -1.64 -0.39 -0.32 0.03
O4 -2.55 -0.38 -0.36 -2.56 -0.36 -0.37 0.65 0.58 -0.25 0.00
C5 -0.37 -1.17 -0.03 -0.33 -1.17 -0.07 2.33 0.47 -1.44 0.08
P6 1.09 -0.23 0.56 1.11 -0.25 0.54 0.73 -0.38 -0.87 0.02
C7 2.16 -1.51 1.28 2.17 -1.49 1.30 0.51 1.13 -1.15 0.00
C8 0.49 0.77 1.92 0.49 0.75 1.90 0.64 0.78 -0.72 0.00
O9 1.77 0.51 -0.55 1.77 0.52 -0.53 -0.52 -0.33 0.79 0.01
H10 -1.37 1.90 -3.17 -1.35 1.90 -3.17 0.36 0.15 -0.33 0.00
H11 -2.76 1.00 -2.50 -2.74 1.03 -2.51 1.01 0.58 0.24 0.02
H12 -2.06 2.35 -1.61 -2.05 2.38 -1.61 -0.03 0.66 0.58 0.01
H13 0.09 0.74 -1.69 0.08 0.73 -1.66 -0.05 -0.13 0.15 0.00
H14 -0.78 -1.73 0.76 -0.80 -1.73 0.73 -0.72 -0.66 0.72 0.00
H15 0.08 -1.83 -0.82 0.04 -1.86 -0.82 -0.51 0.43 0.78 0.00
H16 2.52 -2.19 0.51 2.51 -2.19 0.53 -0.12 0.10 -0.02 0.00
H17 3.01 -1.01 1.72 3.04 -1.00 1.73 0.33 0.16 0.04 0.01
H18 1.69 -2.05 2.05 1.64 -2.05 2.08 -0.93 -0.95 1.18 0.04
H19 1.34 1.34 2.35 1.32 1.30 2.34 -0.50 -0.35 -0.10 0.01
H20 0.02 0.13 2.64 0.01 0.14 2.65 -0.31 -0.22 0.63 0.00
H21 -0.23 1.48 1.50 -0.23 1.47 1.50 0.14 -0.19 0.24 0.00

Sum of the work: 0.27 eV. Energy above the relaxed shape: 0.26 eV

N#Cc1ccc(/C=C/OCC(N)=O)cc1

atom x y z x0 y0 z0 Fx Fy Fz work
N1 -1.64 -6.38 0.55 -1.65 -6.39 0.53 -0.29 -1.29 0.06 0.01
C2 -1.32 -5.29 0.45 -1.33 -5.28 0.46 -0.11 0.42 0.03 0.00
C3 -0.97 -3.93 0.37 -0.93 -3.91 0.38 1.43 1.70 1.34 0.05
C4 -1.19 -3.18 -0.79 -1.18 -3.17 -0.78 0.25 -0.03 0.80 0.01
C5 -0.77 -1.87 -0.86 -0.80 -1.85 -0.86 0.20 1.35 0.55 0.01
C6 -0.15 -1.19 0.27 -0.16 -1.22 0.22 -1.67 -2.22 -3.25 0.12
C7 0.24 0.19 0.14 0.25 0.19 0.19 1.99 0.11 2.99 0.08
C8 -0.31 1.11 -0.62 -0.30 1.09 -0.64 -1.10 -1.04 -1.68 0.02
O9 0.03 2.37 -0.74 0.01 2.41 -0.73 0.58 1.83 0.43 0.03
C10 1.07 2.85 0.14 1.05 2.87 0.12 -1.88 0.62 -0.18 0.03
C11 1.29 4.35 -0.08 1.31 4.35 -0.11 -1.00 -1.09 -1.55 0.01
N12 0.57 4.92 -1.10 0.58 4.93 -1.08 3.24 1.70 2.70 0.05
O13 2.12 4.90 0.59 2.14 4.92 0.56 0.84 0.94 0.76 0.01
C14 0.09 -2.00 1.36 0.10 -1.97 1.36 1.36 2.35 1.50 0.04
C15 -0.27 -3.30 1.49 -0.28 -3.30 1.45 -1.88 -1.38 -3.21 0.07
H16 -1.68 -3.65 -1.61 -1.67 -3.65 -1.62 -0.17 -0.16 -0.46 0.00
H17 -0.96 -1.32 -1.80 -0.97 -1.31 -1.78 0.24 -0.29 0.65 0.00
H18 1.03 0.48 0.91 1.00 0.48 0.90 -0.99 -0.15 -1.11 0.02
H19 -1.08 0.85 -1.37 -1.09 0.84 -1.33 0.32 0.18 0.64 0.01
H20 1.95 2.31 -0.09 1.98 2.33 -0.07 1.18 -0.39 -0.01 0.01
H21 0.77 2.72 1.19 0.77 2.74 1.17 0.18 -0.08 -0.23 0.00
H22 0.73 5.89 -1.29 0.72 5.90 -1.27 -0.11 0.03 -0.04 0.00
H23 -0.09 4.43 -1.55 -0.11 4.40 -1.59 -2.69 -1.98 -1.87 0.09
H24 0.62 -1.52 2.19 0.61 -1.51 2.20 -0.21 -0.29 -0.12 0.00
H25 -0.07 -3.84 2.35 -0.07 -3.88 2.34 0.30 -0.84 1.28 0.01

Sum of the work: 0.71 eV. Energy above the relaxed shape: 0.68 eV

CO[C@@](O)(CBr)SC

atom x y z x0 y0 z0 Fx Fy Fz work
C1 0.82 -1.31 1.90 0.71 -1.33 1.93 -5.03 -0.93 3.20 0.33
O2 -0.21 -1.34 0.90 -0.32 -1.30 0.94 -0.92 0.76 0.57 0.08
C3 -0.27 -0.26 0.02 -0.19 -0.33 -0.04 3.60 -7.73 -4.63 0.55
O4 1.14 -0.31 -0.62 1.09 -0.26 -0.59 -1.53 3.51 2.96 0.17
C5 -1.31 -0.78 -1.08 -1.26 -0.61 -1.07 2.01 5.79 0.13 0.54
Br6 -0.69 -2.18 -2.01 -0.84 -2.21 -2.12 0.20 -2.78 -1.32 0.10
S7 -0.64 1.16 0.69 -0.56 1.30 0.72 -0.52 5.34 2.08 0.38
C8 0.11 2.38 -0.44 0.13 2.42 -0.51 -2.56 2.93 -0.64 0.06
H9 0.73 -0.41 2.53 0.77 -0.38 2.45 0.95 -0.03 -0.77 0.05
H10 1.67 -1.70 1.53 1.67 -1.55 1.48 3.27 -0.26 -1.19 0.01
H11 0.42 -2.12 2.62 0.43 -2.12 2.62 0.72 0.99 -0.95 0.00
H12 1.15 -0.90 -1.32 1.17 -1.02 -1.19 -0.42 -1.82 -1.88 -0.02
H13 -1.26 0.11 -1.82 -1.34 0.20 -1.78 -0.60 -1.38 1.13 -0.02
H14 -2.26 -0.76 -0.61 -2.21 -0.80 -0.58 -1.20 -0.80 0.27 -0.01
H15 -0.14 3.50 0.00 -0.09 3.42 -0.16 0.43 -2.97 -0.95 0.21
H16 1.15 2.34 -0.58 1.20 2.28 -0.59 1.37 -0.54 0.41 0.05
H17 -0.33 2.35 -1.50 -0.34 2.28 -1.48 0.22 -0.09 1.58 0.02

Sum of the work: 2.51 eV. Energy above the relaxed shape: 2.49 eV

O=C/C=C\C=C/c1ccc(Cl)cc1

atom x y z x0 y0 z0 Fx Fy Fz work
O1 -2.15 2.20 -4.44 -1.95 2.19 -4.60 -0.98 1.08 -3.71 0.19
C2 -1.36 2.07 -3.58 -1.48 2.05 -3.49 -8.80 -11.31 -1.80 0.56
C3 -1.59 0.93 -2.61 -1.54 0.79 -2.75 -5.30 -1.66 -13.73 0.94
C4 -1.03 0.65 -1.60 -1.03 0.59 -1.51 5.55 -6.45 13.76 0.81
C5 -0.35 1.52 -0.72 -0.43 1.60 -0.66 1.69 2.03 3.45 0.12
C6 0.24 1.25 0.56 0.22 1.35 0.49 -4.91 6.12 -10.69 0.73
C7 0.52 0.06 0.87 0.54 0.04 1.07 1.59 -6.34 8.63 0.94
C8 1.06 -0.95 0.26 0.98 -1.04 0.30 1.46 -8.54 0.57 0.34
C9 1.31 -2.34 0.91 1.29 -2.26 0.88 -3.12 11.74 4.82 0.43
C10 1.22 -2.26 2.37 1.17 -2.41 2.26 4.06 -12.35 -9.64 1.35
Cl11 1.52 -3.94 3.00 1.56 -3.92 3.00 -0.06 1.09 0.46 0.01
C12 0.78 -1.33 3.00 0.76 -1.34 3.06 -3.98 9.43 9.03 0.26
C13 0.47 -0.16 2.26 0.46 -0.13 2.46 -1.08 4.06 4.42 0.51
H14 -0.93 2.64 -3.10 -0.98 2.90 -2.99 8.76 11.37 6.36 1.61
H15 -1.96 -0.08 -3.03 -2.01 -0.03 -3.28 -0.45 2.18 -0.29 0.10
H16 -1.16 -0.56 -1.07 -1.12 -0.41 -1.09 0.33 3.60 -1.58 0.29
H17 -0.40 2.61 -0.92 -0.54 2.63 -0.95 -0.18 -0.68 -0.16 0.01
H18 0.52 2.13 0.90 0.53 2.20 1.08 1.56 3.51 2.91 0.39
H19 1.18 -0.96 -0.74 1.11 -0.92 -0.77 0.67 0.16 -3.59 0.03
H20 1.64 -3.08 0.45 1.64 -3.09 0.29 2.57 -5.98 -3.87 0.34
H21 0.74 -1.44 4.22 0.69 -1.47 4.13 -0.13 0.83 -3.38 0.14
H22 0.18 0.98 2.96 0.15 0.70 3.08 0.73 -3.89 -1.99 0.41

Sum of the work: 10.54 eV. Energy above the relaxed shape: 10.21 eV